Conformers, computed (gas phase, atoms numbered as in the SMILES, hydrogens last, machine-learned potential, ±0.4 kJ/mol):

CCCC(=O)/C=C\CC#N

conformer: shape, relative energy (kJ/mol)
- 1: C1-C2-C3-C4 180°; C2-C3-C4-O5 0°; C3-C4-C6-C7 -178°; C6-C7-C8-C9 176°, 0.00
- 2: C1-C2-C3-C4 -72°; C2-C3-C4-O5 -9°; C3-C4-C6-C7 -178°; C6-C7-C8-C9 174°, 0.21
- 3: C1-C2-C3-C4 73°; C2-C3-C4-O5 7°; C3-C4-C6-C7 -179°; C6-C7-C8-C9 180°, 0.22
- 4: C1-C2-C3-C4 -72°; C2-C3-C4-O5 -10°; C3-C4-C6-C7 -168°; C6-C7-C8-C9 155°, 0.68

Nc1nc(Cc2ccccc2)co1

- 1: H14-N1-C2-N3 152°; N3-C4-C5-C6 -179°; C4-C5-C6-C7 86°, 0.00
- 2: H14-N1-C2-N3 -21°; N3-C4-C5-C6 73°; C4-C5-C6-C7 118°, 3.45
- 3: H14-N1-C2-N3 -20°; N3-C4-C5-C6 -69°; C4-C5-C6-C7 72°, 3.53

CC(=O)NC/C(O)=C\C(C)C

- 1: C1-C2-N4-C5 179°; C2-N4-C5-C6 78°; N4-C5-C6-O7 -68°; C5-C6-O7-H18 7°; C6-C8-C9-C10 -118°; hydrogen bond O7-H···O3 1.84 Å, 0.00
- 2: C1-C2-N4-C5 171°; C2-N4-C5-C6 -88°; N4-C5-C6-O7 -69°; C5-C6-O7-H18 175°; C6-C8-C9-C10 120°, 7.07
- 3: C1-C2-N4-C5 -174°; C2-N4-C5-C6 89°; N4-C5-C6-O7 69°; C5-C6-O7-H18 -176°; C6-C8-C9-C10 -123°, 7.15
- 4: C1-C2-N4-C5 -178°; C2-N4-C5-C6 -78°; N4-C5-C6-O7 71°; C5-C6-O7-H18 -9°; C6-C8-C9-C10 58°; hydrogen bond O7-H···O3 1.86 Å, 11.79

C=CCCC(N)=S

- 1: C1-C2-C3-C4 114°; C2-C3-C4-C5 60°; C3-C4-C5-N6 -114°; C4-C5-N6-H15 2°, 0.00
- 2: C1-C2-C3-C4 -118°; C2-C3-C4-C5 -177°; C3-C4-C5-N6 -114°; C4-C5-N6-H15 -2°, 2.01
- 3: C1-C2-C3-C4 114°; C2-C3-C4-C5 -79°; C3-C4-C5-N6 73°; C4-C5-N6-H15 -174°, 2.08
- 4: C1-C2-C3-C4 -2°; C2-C3-C4-C5 180°; C3-C4-C5-N6 112°; C4-C5-N6-H15 3°, 3.29
- 5: C1-C2-C3-C4 -116°; C2-C3-C4-C5 -178°; C3-C4-C5-N6 105°; C4-C5-N6-H15 3°, 3.39

16
C=CCCC(N)=S conformer 1, 0.00 kJ/mol
C 0.47 2.45 -0.40
C -0.24 1.38 -0.05
C -0.64 0.29 -1.00
C 0.03 -1.04 -0.66
C -0.32 -1.52 0.73
N 0.71 -1.55 1.59
S -1.85 -1.95 1.16
H 0.74 3.21 0.32
H 0.78 2.60 -1.43
H -0.55 1.26 0.98
H -0.38 0.57 -2.02
H -1.72 0.14 -0.95
H 1.12 -0.93 -0.76
H -0.30 -1.80 -1.37
H 1.63 -1.26 1.32
H 0.54 -1.84 2.54

16
C=CCCC(N)=S conformer 2, 2.01 kJ/mol
C 1.19 -2.52 -0.69
C 0.15 -1.92 -0.12
C -0.35 -0.56 -0.48
C -0.25 0.41 0.70
C -0.83 1.76 0.36
N 0.07 2.76 0.32
S -2.42 1.99 0.03
H 1.75 -2.04 -1.49
H 1.52 -3.50 -0.38
H -0.38 -2.43 0.68
H -1.40 -0.61 -0.78
H 0.21 -0.17 -1.33
H -0.81 0.01 1.54
H 0.79 0.50 1.01
H 1.03 2.61 0.54
H -0.25 3.69 0.10

16
C=CCCC(N)=S conformer 3, 2.08 kJ/mol
C 1.27 1.35 -1.24
C 0.07 1.36 -0.65
C -0.95 0.27 -0.75
C -1.22 -0.45 0.59
C -0.15 -1.45 0.93
N 1.02 -0.93 1.33
S -0.40 -3.08 0.81
H 1.96 2.17 -1.13
H 1.58 0.51 -1.84
H -0.21 2.22 -0.05
H -0.64 -0.47 -1.50
H -1.89 0.70 -1.09
H -2.16 -0.98 0.53
H -1.30 0.29 1.39
H 1.79 -1.56 1.48
H 1.21 0.05 1.21

16
C=CCCC(N)=S conformer 4, 3.29 kJ/mol
C 0.09 -1.03 -2.38
C -0.58 -1.44 -1.30
C -0.67 -0.72 0.01
C 0.11 0.58 0.07
C -0.04 1.24 1.42
N 1.08 1.26 2.16
S -1.47 1.86 1.95
H 0.64 -0.10 -2.40
H 0.09 -1.62 -3.29
H -1.11 -2.38 -1.35
H -1.72 -0.51 0.23
H -0.33 -1.39 0.81
H 1.17 0.39 -0.14
H -0.27 1.27 -0.68
H 1.95 0.91 1.81
H 1.05 1.68 3.07

O=S(=O)(c1conn1)[C@@H]1[C@@H](CO)[C@@H](O)C[C@@H]2[C@@H](B(O)O)[C@H]21

- 1: O1-S2-C4-C5 1°; O1-S2-C9-C10 73°; C9-C10-C11-O12 -48°; C10-C11-O12-H27 -40°; C10-C13-O14-H29 -69°, 0.00
- 2: O1-S2-C4-C5 -137°; O1-S2-C9-C10 177°; C9-C10-C11-O12 -65°; C10-C11-O12-H27 172°; C10-C13-O14-H29 -72°, 2.62
- 3: O1-S2-C4-C5 0°; O1-S2-C9-C10 72°; C9-C10-C11-O12 60°; C10-C11-O12-H27 -87°; C10-C13-O14-H29 -72°, 6.76
- 4: O1-S2-C4-C5 6°; O1-S2-C9-C10 -178°; C9-C10-C11-O12 -56°; C10-C11-O12-H27 -76°; C10-C13-O14-H29 -165°; hydrogen bond O20-H···O1 2.10 Å, 7.33
- 5: O1-S2-C4-C5 -3°; O1-S2-C9-C10 69°; C9-C10-C11-O12 -53°; C10-C11-O12-H27 -173°; C10-C13-O14-H29 -166°, 12.43

O=S(=O)(c1conn1)[C@@H]1[C@@H](CO)[C@@H](O)C[C@H]2[C@H](B(O)O)[C@H]21

- 1: O1-S2-C4-C5 131°; O1-S2-C9-C10 -71°; C9-C10-C11-O12 53°; C10-C11-O12-H27 -87°; C10-C13-O14-H29 -46°; hydrogen bond O12-H···O1 2.14 Å; hydrogen bond O14-H···O12 2.05 Å, 0.00
- 2: O1-S2-C4-C5 -140°; O1-S2-C9-C10 60°; C9-C10-C11-O12 53°; C10-C11-O12-H27 -87°; C10-C13-O14-H29 -47°; hydrogen bond O12-H···O3 2.09 Å; hydrogen bond O14-H···O12 2.04 Å, 1.40
- 3: O1-S2-C4-C5 -1°; O1-S2-C9-C10 -68°; C9-C10-C11-O12 163°; C10-C11-O12-H27 166°; C10-C13-O14-H29 -82°, 13.74
- 4: O1-S2-C4-C5 -3°; O1-S2-C9-C10 68°; C9-C10-C11-O12 159°; C10-C11-O12-H27 167°; C10-C13-O14-H29 -79°, 20.06
- 5: O1-S2-C4-C5 -10°; O1-S2-C9-C10 -67°; C9-C10-C11-O12 67°; C10-C11-O12-H27 73°; C10-C13-O14-H29 -71°; hydrogen bond O12-H···O14 2.17 Å, 20.19